## Proton affinities (calculated, isolated molecules, 298.15 K, from a machine-learned potential, ±3 kJ/mol)

### CC(C)(C)c1ncc(OC(=O)c2ccc(CCO)cc2)cn1

ion formed: atom | proton affinity (kJ/mol)
- CC(C)(C)c1ncc(OC(=O)c2ccc(CCO)cc2)c[nH+]1: N | 947.1
- CC(C)(C)c1ncc(OC(=[OH+])c2ccc(CCO)cc2)cn1: O | 848.2
- CC(C)(C)c1ncc(OC(=O)c2ccc(CC[OH2+])cc2)cn1: O | 790.8

### CC(C)(C)c1ncccc1CCC1CCC(Oc2cnsn2)C1

- CC(C)(C)c1[nH+]cccc1CCC1CCC(Oc2cnsn2)C1: N | 982.4
- CC(C)(C)c1ncccc1CCC1CCC(Oc2c[nH+]sn2)C1: N | 876.2
- CC(C)(C)c1ncccc1CCC1CCC(Oc2cns[nH+]2)C1: N | 861.7
- CC(C)(C)c1ncccc1CCC1CCC([OH+]c2cnsn2)C1: O | 793.8

### CC(C)(C)c1nccn1C=Nc1cccc(OC(F)(F)F)c1

- CC(C)(C)c1[nH+]ccn1C=Nc1cccc(OC(F)(F)F)c1: N | 972.4
- CC(C)(C)c1nccn1C=[NH+]c1cccc(OC(F)(F)F)c1: N | 910.9
- CC(C)(C)c1nccn1C=Nc1cccc([OH+]C(F)(F)F)c1: O | 698.1

### CC(C)(C)c1ncn[nH]1

- CC(C)(C)c1[nH]nc[nH+]1: N | 932.8
- CC(C)(C)c1nc[nH+][nH]1: N | 886.9

### CC(C)(C)c1ncnn1Cc1nn[nH]n1

- CC(C)(C)c1[nH+]cnn1Cc1nn[nH]n1: N | 955.1
- CC(C)(C)c1nc[nH+]n1Cc1nn[nH]n1: N | 922.4
- CC(C)(C)c1ncnn1Cc1n[nH]n[nH+]1: N | 888.2
- CC(C)(C)c1ncnn1Cc1n[nH][nH+]n1: N | 786.4

### CC(C)(C)c1ncsn1

- CC(C)(C)c1nsc[nH+]1: N | 890.5
- CC(C)(C)c1ncs[nH+]1: N | 877.1